Interaction energies (calculated, isolated molecules, molecules kept rigid in the shapes that they have in contact, zero with the same shapes far apart, machine-learned potential, ±0.1 kcal/mol):

**CS/C=C/Br and formamide (NC=O), S···H**

distance (Å),interaction energy (kcal/mol)
2.14,-2.4
2.34,-5.4
2.54,-6.1
2.74,-5.7
2.94,-4.9
3.24,-3.7
3.54,-2.6
4.04,-1.4
4.54,-0.8
5.54,-0.2
6.54,0.0
8.54,0.0

**phenol (Oc1ccccc1) and urea (NC(N)=O), H···O**

distance (Å),interaction energy (kcal/mol)
1.38,-4.8
1.58,-11.3
1.78,-12.7
1.98,-11.9
2.18,-10.3
2.48,-7.8
2.78,-5.8
3.28,-3.4
3.78,-2.1
4.78,-0.9
5.78,-0.5
7.78,-0.2

**C=C(C)[C@@H]1CN1 and chlorobenzene (Clc1ccccc1), N···C**

distance (Å),interaction energy (kcal/mol)
2.85,-2.6
3.05,-4.5
3.25,-5.0
3.45,-4.7
3.65,-4.2
3.95,-3.3
4.25,-2.5
4.75,-1.6
5.25,-1.0
6.25,-0.4
7.25,-0.2
9.25,-0.1

**aniline (Nc1ccccc1) and isobutane (CC(C)C), C···C**

distance (Å),interaction energy (kcal/mol)
3.57,-1.8
3.77,-3.2
3.97,-3.4
4.17,-3.2
4.37,-2.8
4.67,-2.2
4.97,-1.6
5.47,-1.0
5.97,-0.6
6.97,-0.2
7.97,-0.1
9.97,0.0

**N#CC[C@@H](O)S and methylamine (CN), H···N**

distance (Å),interaction energy (kcal/mol)
1.39,-3.7
1.59,-10.0
1.79,-11.4
1.99,-10.7
2.19,-9.2
2.49,-7.0
2.79,-5.1
3.29,-3.1
3.79,-1.9
4.79,-0.8
5.79,-0.4
7.79,-0.2

**C=CC=C=CC and tetrahydrofuran (C1CCOC1), C···O**

distance (Å),interaction energy (kcal/mol)
3.01,-2.2
3.21,-4.1
3.41,-4.5
3.61,-4.3
3.81,-3.7
4.11,-2.9
4.41,-2.2
4.91,-1.3
5.41,-0.8
6.41,-0.3
7.41,-0.1
9.41,0.0